Computed effects of one substituent (isolated molecules, 298.15 K, ±3 kJ/mol):

Bond dissociation enthalpy

substituent,molecule,product,bond dissociation enthalpy (kJ/mol)
H,CS(=O)(=O)NCc1ccccc1,CS([NH])(=O)=O + [CH2]c1ccccc1,320.6
amino,NCS(=O)(=O)NCc1ccccc1,[NH]S(=O)(=O)CN + [CH2]c1ccccc1,322.4
methyl,CCS(=O)(=O)NCc1ccccc1,CCS([NH])(=O)=O + [CH2]c1ccccc1,322.5
cyclopropyl,O=S(=O)(CC1CC1)NCc1ccccc1,[NH]S(=O)(=O)CC1CC1 + [CH2]c1ccccc1,322.6
aminomethyl,NCCS(=O)(=O)NCc1ccccc1,[NH]S(=O)(=O)CCN + [CH2]c1ccccc1,322.6
ethyl,CCCS(=O)(=O)NCc1ccccc1,CCCS([NH])(=O)=O + [CH2]c1ccccc1,323.8
tert-butyl,CC(C)(C)CS(=O)(=O)NCc1ccccc1,CC(C)(C)CS([NH])(=O)=O + [CH2]c1ccccc1,324.2
hydroxy,O=S(=O)(CO)NCc1ccccc1,[NH]S(=O)(=O)CO + [CH2]c1ccccc1,324.6
isopropyl,CC(C)CS(=O)(=O)NCc1ccccc1,CC(C)CS([NH])(=O)=O + [CH2]c1ccccc1,324.7
dimethylamino,CN(C)CS(=O)(=O)NCc1ccccc1,CN(C)CS([NH])(=O)=O + [CH2]c1ccccc1,325.4
vinyl,C=CCS(=O)(=O)NCc1ccccc1,C=CCS([NH])(=O)=O + [CH2]c1ccccc1,325.5
hydroxymethyl,O=S(=O)(CCO)NCc1ccccc1,[NH]S(=O)(=O)CCO + [CH2]c1ccccc1,326.1
methoxy,COCS(=O)(=O)NCc1ccccc1,COCS([NH])(=O)=O + [CH2]c1ccccc1,328.6
phenyl,O=S(=O)(Cc1ccccc1)NCc1ccccc1,[NH]S(=O)(=O)Cc1ccccc1 + [CH2]c1ccccc1,329.7
ethynyl,C#CCS(=O)(=O)NCc1ccccc1,C#CCS([NH])(=O)=O + [CH2]c1ccccc1,330.1
acetamido,CC(=O)NCS(=O)(=O)NCc1ccccc1,CC(=O)NCS([NH])(=O)=O + [CH2]c1ccccc1,331.4
formyl,O=CCS(=O)(=O)NCc1ccccc1,[NH]S(=O)(=O)CC=O + [CH2]c1ccccc1,332.2
methylthio,CSCS(=O)(=O)NCc1ccccc1,CSCS([NH])(=O)=O + [CH2]c1ccccc1,332.7
acetoxy,CC(=O)OCS(=O)(=O)NCc1ccccc1,CC(=O)OCS([NH])(=O)=O + [CH2]c1ccccc1,333.1
chloro,O=S(=O)(CCl)NCc1ccccc1,[NH]S(=O)(=O)CCl + [CH2]c1ccccc1,333.3
mercapto,O=S(=O)(CS)NCc1ccccc1,[NH]S(=O)(=O)CS + [CH2]c1ccccc1,333.5
bromo,O=S(=O)(CBr)NCc1ccccc1,[NH]S(=O)(=O)CBr + [CH2]c1ccccc1,333.7
trifluoromethyl,O=S(=O)(CC(F)(F)F)NCc1ccccc1,[NH]S(=O)(=O)CC(F)(F)F + [CH2]c1ccccc1,333.9
carbamoyl,NC(=O)CS(=O)(=O)NCc1ccccc1,[NH]S(=O)(=O)CC(N)=O + [CH2]c1ccccc1,335.4
fluoro,O=S(=O)(CF)NCc1ccccc1,[NH]S(=O)(=O)CF + [CH2]c1ccccc1,335.9
acetyl,CC(=O)CS(=O)(=O)NCc1ccccc1,CC(=O)CS([NH])(=O)=O + [CH2]c1ccccc1,336.3
methoxycarbonyl,COC(=O)CS(=O)(=O)NCc1ccccc1,COC(=O)CS([NH])(=O)=O + [CH2]c1ccccc1,338.7
cyano,N#CCS(=O)(=O)NCc1ccccc1,N#CCS([NH])(=O)=O + [CH2]c1ccccc1,338.8
carboxy,O=C(O)CS(=O)(=O)NCc1ccccc1,[NH]S(=O)(=O)CC(=O)O + [CH2]c1ccccc1,340.5
methylsulfonyl,CS(=O)(=O)CS(=O)(=O)NCc1ccccc1,CS(=O)(=O)CS([NH])(=O)=O + [CH2]c1ccccc1,347.1
nitro,O=[N+]([O-])CS(=O)(=O)NCc1ccccc1,[NH]S(=O)(=O)C[N+](=O)[O-] + [CH2]c1ccccc1,347.3

substituent,molecule,product,bond dissociation enthalpy (kJ/mol)
carbamoyl,CCCNC(=O)c1cccc(C(N)=O)c1,CCCNC(=O)c1cc[c]c(C(N)=O)c1 + [H],464.6
dimethylamino,CCCNC(=O)c1cccc(N(C)C)c1,CCCNC(=O)c1cc[c]c(N(C)C)c1 + [H],466.1
tert-butyl,CCCNC(=O)c1cccc(C(C)(C)C)c1,CCCNC(=O)c1cc[c]c(C(C)(C)C)c1 + [H],466.6
acetyl,CCCNC(=O)c1cccc(C(C)=O)c1,CCCNC(=O)c1cc[c]c(C(C)=O)c1 + [H],468.9
isopropyl,CCCNC(=O)c1cccc(C(C)C)c1,CCCNC(=O)c1cc[c]c(C(C)C)c1 + [H],469.4
vinyl,C=Cc1cccc(C(=O)NCCC)c1,C=Cc1[c]ccc(C(=O)NCCC)c1 + [H],470.0
aminomethyl,CCCNC(=O)c1cccc(CN)c1,CCCNC(=O)c1cc[c]c(CN)c1 + [H],471.3
methyl,CCCNC(=O)c1cccc(C)c1,CCCNC(=O)c1cc[c]c(C)c1 + [H],471.5
ethyl,CCCNC(=O)c1cccc(CC)c1,CCCNC(=O)c1cc[c]c(CC)c1 + [H],471.6
phenyl,CCCNC(=O)c1cccc(-c2ccccc2)c1,CCCNC(=O)c1cc[c]c(-c2ccccc2)c1 + [H],471.6
H,CCCNC(=O)c1ccccc1,CCCNC(=O)c1cc[c]cc1 + [H],472.1
hydroxymethyl,CCCNC(=O)c1cccc(CO)c1,CCCNC(=O)c1cc[c]c(CO)c1 + [H],472.3
cyclopropyl,CCCNC(=O)c1cccc(C2CC2)c1,CCCNC(=O)c1cc[c]c(C2CC2)c1 + [H],472.5
acetamido,CCCNC(=O)c1cccc(NC(C)=O)c1,CCCNC(=O)c1cc[c]c(NC(C)=O)c1 + [H],473.4
amino,CCCNC(=O)c1cccc(N)c1,CCCNC(=O)c1cc[c]c(N)c1 + [H],474.1
methoxy,CCCNC(=O)c1cccc(OC)c1,CCCNC(=O)c1cc[c]c(OC)c1 + [H],474.5
methylthio,CCCNC(=O)c1cccc(SC)c1,CCCNC(=O)c1cc[c]c(SC)c1 + [H],474.7
mercapto,CCCNC(=O)c1cccc(S)c1,CCCNC(=O)c1cc[c]c(S)c1 + [H],475.1
formyl,CCCNC(=O)c1cccc(C=O)c1,CCCNC(=O)c1cc[c]c(C=O)c1 + [H],475.1
methoxycarbonyl,CCCNC(=O)c1cccc(C(=O)OC)c1,CCCNC(=O)c1cc[c]c(C(=O)OC)c1 + [H],476.6
carboxy,CCCNC(=O)c1cccc(C(=O)O)c1,CCCNC(=O)c1cc[c]c(C(=O)O)c1 + [H],477.3
hydroxy,CCCNC(=O)c1cccc(O)c1,CCCNC(=O)c1cc[c]c(O)c1 + [H],477.4
ethynyl,C#Cc1cccc(C(=O)NCCC)c1,C#Cc1[c]ccc(C(=O)NCCC)c1 + [H],477.6
bromo,CCCNC(=O)c1cccc(Br)c1,CCCNC(=O)c1cc[c]c(Br)c1 + [H],477.8
trifluoromethyl,CCCNC(=O)c1cccc(C(F)(F)F)c1,CCCNC(=O)c1cc[c]c(C(F)(F)F)c1 + [H],478.5
methylsulfonyl,CCCNC(=O)c1cccc(S(C)(=O)=O)c1,CCCNC(=O)c1cc[c]c(S(C)(=O)=O)c1 + [H],479.2
chloro,CCCNC(=O)c1cccc(Cl)c1,CCCNC(=O)c1cc[c]c(Cl)c1 + [H],479.6
cyano,CCCNC(=O)c1cccc(C#N)c1,CCCNC(=O)c1cc[c]c(C#N)c1 + [H],479.9
acetoxy,CCCNC(=O)c1cccc(OC(C)=O)c1,CCCNC(=O)c1cc[c]c(OC(C)=O)c1 + [H],480.5
fluoro,CCCNC(=O)c1cccc(F)c1,CCCNC(=O)c1cc[c]c(F)c1 + [H],482.9
nitro,CCCNC(=O)c1cccc([N+](=O)[O-])c1,CCCNC(=O)c1cc[c]c([N+](=O)[O-])c1 + [H],484.3

Deprotonation enthalpy

substituent,molecule,product,deprotonation enthalpy (kJ/mol)
cyano,CSCNC(=O)c1cccc(C#N)c1,CSC[N-]C(=O)c1cccc(C#N)c1,1414.5
nitro,CSCNC(=O)c1cccc([N+](=O)[O-])c1,CSC[N-]C(=O)c1cccc([N+](=O)[O-])c1,1414.8
methylsulfonyl,CSCNC(=O)c1cccc(S(C)(=O)=O)c1,CSC[N-]C(=O)c1cccc(S(C)(=O)=O)c1,1417.6
trifluoromethyl,CSCNC(=O)c1cccc(C(F)(F)F)c1,CSC[N-]C(=O)c1cccc(C(F)(F)F)c1,1425.4
carbamoyl,CSCNC(=O)c1cccc(C(N)=O)c1,CSC[N-]C(=O)c1cccc(C(N)=O)c1,1426.9
acetyl,CSCNC(=O)c1cccc(C(C)=O)c1,CSC[N-]C(=O)c1cccc(C(C)=O)c1,1428.9
formyl,CSCNC(=O)c1cccc(C=O)c1,CSC[N-]C(=O)c1cccc(C=O)c1,1429.8
bromo,CSCNC(=O)c1cccc(Br)c1,CSC[N-]C(=O)c1cccc(Br)c1,1431.5
chloro,CSCNC(=O)c1cccc(Cl)c1,CSC[N-]C(=O)c1cccc(Cl)c1,1433.1
carboxy,CSCNC(=O)c1cccc(C(=O)O)c1,CSC[N-]C(=O)c1cccc(C(=O)O)c1,1433.8
fluoro,CSCNC(=O)c1cccc(F)c1,CSC[N-]C(=O)c1cccc(F)c1,1436.5
mercapto,CSCNC(=O)c1cccc(S)c1,CSC[N-]C(=O)c1cccc(S)c1,1438.9
acetamido,CSCNC(=O)c1cccc(NC(C)=O)c1,CSC[N-]C(=O)c1cccc(NC(C)=O)c1,1439.5
acetoxy,CSCNC(=O)c1cccc(OC(C)=O)c1,CSC[N-]C(=O)c1cccc(OC(C)=O)c1,1439.5
hydroxymethyl,CSCNC(=O)c1cccc(CO)c1,CSC[N-]C(=O)c1cccc(CO)c1,1440.7
methoxycarbonyl,COC(=O)c1cccc(C(=O)NCSC)c1,COC(=O)c1cccc(C(=O)[N-]CSC)c1,1443.7
methylthio,CSCNC(=O)c1cccc(SC)c1,CSC[N-]C(=O)c1cccc(SC)c1,1443.7
ethynyl,C#Cc1cccc(C(=O)NCSC)c1,C#Cc1cccc(C(=O)[N-]CSC)c1,1444.0
phenyl,CSCNC(=O)c1cccc(-c2ccccc2)c1,CSC[N-]C(=O)c1cccc(-c2ccccc2)c1,1444.8
hydroxy,CSCNC(=O)c1cccc(O)c1,CSC[N-]C(=O)c1cccc(O)c1,1445.9
vinyl,C=Cc1cccc(C(=O)NCSC)c1,C=Cc1cccc(C(=O)[N-]CSC)c1,1446.2
aminomethyl,CSCNC(=O)c1cccc(CN)c1,CSC[N-]C(=O)c1cccc(CN)c1,1446.3
methoxy,COc1cccc(C(=O)NCSC)c1,COc1cccc(C(=O)[N-]CSC)c1,1450.7
H,CSCNC(=O)c1ccccc1,CSC[N-]C(=O)c1ccccc1,1451.5
isopropyl,CSCNC(=O)c1cccc(C(C)C)c1,CSC[N-]C(=O)c1cccc(C(C)C)c1,1452.0
tert-butyl,CSCNC(=O)c1cccc(C(C)(C)C)c1,CSC[N-]C(=O)c1cccc(C(C)(C)C)c1,1452.1
cyclopropyl,CSCNC(=O)c1cccc(C2CC2)c1,CSC[N-]C(=O)c1cccc(C2CC2)c1,1452.7
ethyl,CCc1cccc(C(=O)NCSC)c1,CCc1cccc(C(=O)[N-]CSC)c1,1453.7
methyl,CSCNC(=O)c1cccc(C)c1,CSC[N-]C(=O)c1cccc(C)c1,1454.0
amino,CSCNC(=O)c1cccc(N)c1,CSC[N-]C(=O)c1cccc(N)c1,1457.9
dimethylamino,CSCNC(=O)c1cccc(N(C)C)c1,CSC[N-]C(=O)c1cccc(N(C)C)c1,1460.3